Dissociation curves of C[S@@](=O)[C@@H]1CO1 and N#Cc1ccccc1, O···H, calculated (isolated molecules, molecules kept rigid in the shapes that they have in contact, zero with the same shapes far apart, ±0.004 eV)

distance (Å): energy (eV)
1.76: -0.190
1.96: -0.322
2.16: -0.353
2.36: -0.336
2.56: -0.300
2.86: -0.239
3.16: -0.185
3.66: -0.118
4.16: -0.076
5.16: -0.035
6.16: -0.017
8.16: -0.005